**Bonds broken and formed, computed (isolated molecules, 298.15 K, bond dissociation enthalpies in kcal/mol, from a machine-learned potential, ±0.5 kcal/mol)**

c1cc2c(s1)SCC2 + Cl → ClC1Cc2ccsc2S1 + [H][H]
Broken: C-H in c1cc2c(s1)SCC2 90.8, Cl-H in Cl 103.0
Formed: C-Cl in ClC1Cc2ccsc2S1 74.3, H-H in [H][H] 104.1
ΔH = 193.8 - 178.4 = 15.4 kcal/mol